A distorted molecule: calculated positions (bohr) and forces (hartree/bohr, ±0.00018); atoms in the order of the SMILES, hydrogens last

## C[Si](C)(C)NC(=O)Nc1ccco1

Energy above the relaxed shape: 0.0226 hartree

27
positions, forces
C -3.814 -2.460 -3.623 0.0002 0.0004 -0.0005
Si -0.739 -2.898 -1.993 0.0000 -0.0001 -0.0003
C 1.950 -2.464 -4.227 -0.0004 -0.0001 0.0005
C -0.579 -6.029 -0.420 -0.0001 -0.0004 0.0002
N -0.284 -0.478 0.242 0.0010 0.0006 -0.0002
C -1.921 -0.112 2.193 -0.0050 0.0017 0.0047
O -3.776 -1.429 2.547 -0.0002 -0.0011 -0.0009
N -1.349 1.850 3.853 -0.0624 0.0183 0.0587
C 0.425 3.709 3.375 -0.0045 -0.0003 0.0013
C 2.955 3.816 3.776 0.0011 0.0002 0.0003
C 3.783 6.193 2.786 -0.0002 -0.0002 -0.0001
C 1.684 7.349 1.880 -0.0001 -0.0003 0.0002
O -0.386 5.867 2.199 0.0005 0.0004 -0.0001
H -5.352 -2.525 -2.259 -0.0002 0.0000 0.0002
H -3.886 -0.644 -4.597 0.0000 -0.0004 0.0002
H -4.118 -3.946 -5.021 0.0000 0.0000 0.0001
H 1.906 -3.911 -5.692 -0.0001 -0.0002 -0.0004
H 3.766 -2.613 -3.265 0.0002 0.0000 0.0002
H 1.863 -0.629 -5.161 0.0001 0.0003 -0.0001
H 1.257 -6.326 0.471 -0.0002 0.0001 -0.0001
H -0.878 -7.547 -1.784 0.0000 0.0002 0.0002
H -2.034 -6.164 1.031 0.0001 0.0001 -0.0002
H 1.199 0.714 0.150 0.0001 -0.0001 -0.0001
H -3.038 2.284 5.325 0.0700 -0.0192 -0.0636
H 4.064 2.375 4.685 -0.0001 0.0002 0.0000
H 5.671 6.944 2.774 0.0000 0.0000 0.0000
H 1.359 9.151 1.005 0.0000 0.0001 0.0000